Calculated effects of one substituent (isolated molecules, 298.15 K, from a machine-learned potential, ±0.6 kcal/mol)

**Bond dissociation enthalpy**

substituent	molecule	product	bond dissociation enthalpy (kcal/mol)
acetyl	COc1ccc(CC(=O)NCC(C)=O)cc1	COc1ccc(CC(=O)N[CH]C(C)=O)cc1 + [H]	81.2
dihydroxyboryl	COc1ccc(CC(=O)NCB(O)O)cc1	COc1ccc(CC(=O)N[CH]B(O)O)cc1 + [H]	87.2
oxiranyl	COc1ccc(CC(=O)NCC2CO2)cc1	COc1ccc(CC(=O)N[CH]C2CO2)cc1 + [H]	90.3
cyclopropyl	COc1ccc(CC(=O)NCC2CC2)cc1	COc1ccc(CC(=O)N[CH]C2CC2)cc1 + [H]	92.0
acetamido	COc1ccc(CC(=O)NCNC(C)=O)cc1	COc1ccc(CC(=O)N[CH]NC(C)=O)cc1 + [H]	92.7
H	CNC(=O)Cc1ccc(OC)cc1	[CH2]NC(=O)Cc1ccc(OC)cc1 + [H]	93.4

**Deprotonation enthalpy**

substituent	molecule	product	deprotonation enthalpy (kcal/mol)
methylsulfinyl	CS(=O)CSC(=O)CC1CCC1	CS(=O)CSC(=O)[CH-]C1CCC1	344.0
cyanomethyl	N#CCCSC(=O)CC1CCC1	N#CCCSC(=O)[CH-]C1CCC1	348.9
2-hydroxyethyl	O=C(CC1CCC1)SCCCO	O=C([CH-]C1CCC1)SCCCO	349.9
dimethylphosphino	CP(C)CSC(=O)CC1CCC1	CP(C)CSC(=O)[CH-]C1CCC1	355.1
isopropyl	CC(C)CSC(=O)CC1CCC1	CC(C)CSC(=O)[CH-]C1CCC1	357.6
H	CSC(=O)CC1CCC1	CSC(=O)[CH-]C1CCC1	359.5

**Proton affinity**

substituent	molecule	product	proton affinity (kcal/mol)
cyano	COC(=O)c1cccc(C#N)c1	C[OH+]C(=O)c1cccc(C#N)c1	173.0
nitro	COC(=O)c1cccc([N+](=O)[O-])c1	C[OH+]C(=O)c1cccc([N+](=O)[O-])c1	173.1
trifluoromethyl	COC(=O)c1cccc(C(F)(F)F)c1	C[OH+]C(=O)c1cccc(C(F)(F)F)c1	174.5
formyl	COC(=O)c1cccc(C=O)c1	C[OH+]C(=O)c1cccc(C=O)c1	176.8
chloro	COC(=O)c1cccc(Cl)c1	C[OH+]C(=O)c1cccc(Cl)c1	177.0
methylsulfonyl	COC(=O)c1cccc(S(C)(=O)=O)c1	C[OH+]C(=O)c1cccc(S(C)(=O)=O)c1	177.1
bromo	COC(=O)c1cccc(Br)c1	C[OH+]C(=O)c1cccc(Br)c1	177.1
fluoro	COC(=O)c1cccc(F)c1	C[OH+]C(=O)c1cccc(F)c1	178.0
acetyl	COC(=O)c1cccc(C(C)=O)c1	C[OH+]C(=O)c1cccc(C(C)=O)c1	179.2
ethynyl	C#Cc1cccc(C(=O)OC)c1	C#Cc1cccc(C(=O)[OH+]C)c1	179.2
carboxy	COC(=O)c1cccc(C(=O)O)c1	C[OH+]C(=O)c1cccc(C(=O)O)c1	179.7
mercapto	COC(=O)c1cccc(S)c1	C[OH+]C(=O)c1cccc(S)c1	179.7
carbamoyl	COC(=O)c1cccc(C(N)=O)c1	C[OH+]C(=O)c1cccc(C(N)=O)c1	180.0
hydroxy	COC(=O)c1cccc(O)c1	C[OH+]C(=O)c1cccc(O)c1	180.9
methoxycarbonyl	COC(=O)c1cccc(C(=O)OC)c1	COC(=O)c1cccc(C(=O)[OH+]C)c1	181.6
methylthio	COC(=O)c1cccc(SC)c1	C[OH+]C(=O)c1cccc(SC)c1	182.9
acetoxy	COC(=O)c1cccc(OC(C)=O)c1	C[OH+]C(=O)c1cccc(OC(C)=O)c1	183.6
hydroxymethyl	COC(=O)c1cccc(CO)c1	C[OH+]C(=O)c1cccc(CO)c1	184.1
aminomethyl	COC(=O)c1cccc(CN)c1	C[OH+]C(=O)c1cccc(CN)c1	185.0
acetamido	COC(=O)c1cccc(NC(C)=O)c1	C[OH+]C(=O)c1cccc(NC(C)=O)c1	185.8